Conformers of O=S(=O)(Nc1ccccc1)[C@H]1CCC[C@H]2OCNC[C@@H]2CC1, calculated (gas phase, atoms numbered as in the SMILES, hydrogens last, ±0.4 kJ/mol):

| conformer | shape | ΔE (kJ/mol) |
| --- | --- | --- |
| 1 | O1-S2-N4-C5 -54°; S2-N4-C5-C6 -126°; O1-S2-C11-C12 44°; C14 on C15 equatorial; C21 on C20 equatorial | 0.00 |
| 2 | O1-S2-N4-C5 173°; S2-N4-C5-C6 -54°; O1-S2-C11-C12 177°; C14 on C15 equatorial; C21 on C20 equatorial | 2.50 |
| 3 | O1-S2-N4-C5 9°; S2-N4-C5-C6 135°; O1-S2-C11-C12 51°; C14 on C15 equatorial; C21 on C20 equatorial | 9.62 |
| 4 | O1-S2-N4-C5 12°; S2-N4-C5-C6 -59°; O1-S2-C11-C12 48°; C14 on C15 equatorial; C21 on C20 equatorial | 9.99 |
| 5 | O1-S2-N4-C5 -169°; S2-N4-C5-C6 132°; O1-S2-C11-C12 -89°; C14 on C15 equatorial; C21 on C20 equatorial | 15.21 |